# Conformers of C=CC[C@H](C=C)C[C@@H](C=C)c1ccccc1 (calculated, isolated molecules, atoms numbered as in the SMILES, hydrogens last, machine-learned potential, ±0.1 kcal/mol)

conformer: shape | relative energy (kcal/mol)
1: C1-C2-C3-C4 124°; C2-C3-C4-C5 -58°; C3-C4-C5-C6 126°; C3-C4-C7-C8 -62°; C4-C7-C8-C9 -179° | 0.00
2: C1-C2-C3-C4 -112°; C2-C3-C4-C5 72°; C3-C4-C5-C6 -125°; C3-C4-C7-C8 -57°; C4-C7-C8-C9 -180° | 0.70
3: C1-C2-C3-C4 -107°; C2-C3-C4-C5 -56°; C3-C4-C5-C6 -117°; C3-C4-C7-C8 -60°; C4-C7-C8-C9 -176° | 0.77
4: C1-C2-C3-C4 -131°; C2-C3-C4-C5 -168°; C3-C4-C5-C6 -6°; C3-C4-C7-C8 80°; C4-C7-C8-C9 168° | 0.85
5: C1-C2-C3-C4 -120°; C2-C3-C4-C5 -169°; C3-C4-C5-C6 -11°; C3-C4-C7-C8 -171°; C4-C7-C8-C9 64° | 0.99